# Hydrolysis of the C(=O)-N bond with O by substituent (calculated, gas phase, 298.15 K, from a machine-learned potential, ±3 kJ/mol)

substituent	molecule	product	reaction enthalpy (kJ/mol)
nitro	NC(C(=O)NC[N+](=O)[O-])C1CC1	NC(C(=O)O)C1CC1 + NC[N+](=O)[O-]	25.4
mercapto	NC(C(=O)NCS)C1CC1	NC(C(=O)O)C1CC1 + NCS	34.0
carboxy	NC(C(=O)NCC(=O)O)C1CC1	NC(C(=O)O)C1CC1 + NCC(=O)O	31.7
allyl	C=CCCNC(=O)C(N)C1CC1	C=CCCN + NC(C(=O)O)C1CC1	38.5
ethynyl	C#CCNC(=O)C(N)C1CC1	C#CCN + NC(C(=O)O)C1CC1	29.6